Calculated isomers of C13H24N6OS (gas phase, 298.15 K, from a machine-learned potential, ±1.3 kJ/mol)

isomer: enthalpy above the lowest of these (kJ/mol)
- CN(C)[C@H]1CC[C@H]2CSC[C@@H]([C@@H](O)c3nnn[nH]3)C[C@@]21N: 0
- CN(C)[C@H]1CC[C@@H]2CSC[C@H]([C@H](O)c3nnn[nH]3)C[C@@]21N: 10
- CN(C)[C@H]1CC[C@@H]2CSC[C@H]([C@@H](O)c3nnn[nH]3)C[C@]21N: 20
- CN(C)[C@H]1CC[C@H]2CSC[C@H]([C@H](O)c3nnn[nH]3)C[C@@]21N: 22